**Geometry (calculated, isolated molecules, Å, at the energy minimum)**

30
C13H13F3O
C -2.489 0.018 -2.346
H -4.203 -0.710 -4.172
F 5.411 -0.726 2.216
C 2.059 -0.708 2.550
H -3.421 -2.151 -3.484
H -2.270 0.145 1.044
F 4.981 0.991 3.434
H -2.929 1.515 -0.884
C 0.854 0.409 0.771
C 4.472 -0.169 2.996
H -1.719 -0.742 -2.538
C 3.164 0.972 1.214
O -3.744 -0.594 -2.155
H -2.524 0.684 -3.219
C -2.140 0.794 -1.102
C 2.005 1.155 0.483
C 0.895 -0.518 1.812
F 4.322 -0.964 4.059
C -4.132 -1.344 -3.282
H -0.215 2.079 -1.654
H -5.107 -1.771 -3.069
C 3.190 0.036 2.249
H 4.049 1.550 0.989
C -0.730 1.343 -1.052
H 0.011 -1.095 2.044
C -0.368 0.581 -0.001
H 1.983 1.879 -0.320
C -1.728 -0.077 0.126
H -1.761 -1.151 -0.061
H 2.085 -1.430 3.353
SMILES: COC[C@@H]1C=C(c2ccc(C(F)(F)F)cc2)C1

32
C12H17NO2
C -0.333 1.983 -2.048
C 0.815 2.886 -2.303
C 0.779 -1.401 1.719
C -1.282 0.270 -0.627
H -3.350 1.029 -3.220
C -0.243 1.150 -0.934
C 1.686 -1.327 0.494
H 2.175 -0.354 0.421
H -0.981 -0.462 2.505
O 0.638 3.675 -3.384
H 2.402 -1.748 3.108
H -3.213 -0.436 -1.258
H 1.441 4.206 -3.451
H 0.034 0.623 1.574
C -1.444 1.957 -2.885
H -2.110 -1.040 0.650
H -0.367 -3.076 0.959
H 1.118 -1.495 -0.421
O 1.817 2.936 -1.634
N -1.233 -0.595 0.450
H 1.989 -0.045 2.905
H 0.653 1.202 -0.337
C 0.206 -2.809 1.847
H 2.465 -2.087 0.557
H -0.448 -2.886 2.718
C 1.574 -1.052 2.973
C -2.475 1.072 -2.586
H -1.496 2.606 -3.744
H 0.945 -1.101 3.864
H 1.008 -3.538 1.964
C -0.371 -0.391 1.600
C -2.400 0.245 -1.477
SMILES: CC(C)(C)CNc1cccc(C(=O)O)c1